# Reaction thermochemistry, computed (gas phase, 298.15 K, from a machine-learned potential, ±0.03 eV)

reaction: type | reaction enthalpy (eV)
- c1ccc(N2CCNCC2)cc1 + nitric acid, O[N+](=O)[O-] → O=[N+]([O-])c1cccc(N2CCNCC2)c1 + water, O: nitration of the aromatic ring with nitric acid | -1.366
- CC(C)CC(=O)CC=O + chlorine, ClCl → CC(C)C(Cl)C(=O)CC=O + hydrogen chloride, Cl: chlorination of a saturated carbon | -1.237
- CS(=O)(=O)c1oc(-c2ccccc2)cc1[N+](=O)[O-] + nitric acid, O[N+](=O)[O-] → CS(=O)(=O)c1oc(-c2ccccc2)c([N+](=O)[O-])c1[N+](=O)[O-] + water, O: nitration of the aromatic ring with nitric acid | -0.705
- CC(C)CC(C)CS(C)(=O)=O + chlorine, ClCl → CC(C)CC(C)(Cl)CS(C)(=O)=O + hydrogen chloride, Cl: chlorination of a saturated carbon | -1.254